Acidities, calculated (isolated molecules, 298.15 K, ±1.8 kJ/mol)

OCC1CSC(F)C1:

ion formed: atom; deprotonation enthalpy (kJ/mol)
- [O-]CC1CSC(F)C1: O; 1525.0

C#CCSSCCOC:

- [C-]#CCSSCCOC: C; 1537.8

COCCC(=O)O:

- COCCC(=O)[O-]: O; 1437.3
- COC[CH-]C(=O)O: C; 1512.1

Oc1nc(C2CC2)co1:

- [O-]c1nc(C2CC2)co1: O; 1397.8

CC(CF)CC#N:

- CC([CH-]C#N)CF: C; 1538.3

dihydroxyborylcyclobutane, OB(O)C1CCC1:

- [O-]B(O)C1CCC1: O; 1494.8

CC(=O)C=CS:

- CC(=O)C=C[S-]: S; 1385.0